Conformers (computed, isolated molecules, atoms numbered as in the SMILES, hydrogens last, ±0.4 kJ/mol)

**CC(C)(C)CC(=O)/C=C\CBr**

{"conformer": "1", "shape": "C1-C2-C5-C6 -179°; C2-C5-C6-O7 -88°; C5-C6-C8-C9 -153°; C8-C9-C10-Br11 112°", "energy_above_the_lowest_kj_per_mol": 0.0}
{"conformer": "2", "shape": "C1-C2-C5-C6 -63°; C2-C5-C6-O7 86°; C5-C6-C8-C9 155°; C8-C9-C10-Br11 -120°", "energy_above_the_lowest_kj_per_mol": 0.1}
{"conformer": "3", "shape": "C1-C2-C5-C6 -180°; C2-C5-C6-O7 91°; C5-C6-C8-C9 160°; C8-C9-C10-Br11 -116°", "energy_above_the_lowest_kj_per_mol": 0.1}
{"conformer": "4", "shape": "C1-C2-C5-C6 -60°; C2-C5-C6-O7 -2°; C5-C6-C8-C9 -160°; C8-C9-C10-Br11 124°", "energy_above_the_lowest_kj_per_mol": 0.8}
{"conformer": "5", "shape": "C1-C2-C5-C6 177°; C2-C5-C6-O7 83°; C5-C6-C8-C9 -161°; C8-C9-C10-Br11 128°", "energy_above_the_lowest_kj_per_mol": 1.0}

**CC(C)(C)CC(=O)/C=C/CC(=O)O**

{"conformer": "1", "shape": "C1-C2-C5-C6 56°; C2-C5-C6-O7 81°; C5-C6-C8-C9 -5°; C8-C9-C10-C11 -131°; C9-C10-C11-O12 -12°", "energy_above_the_lowest_kj_per_mol": 0.0}
{"conformer": "2", "shape": "C1-C2-C5-C6 62°; C2-C5-C6-O7 -1°; C5-C6-C8-C9 2°; C8-C9-C10-C11 133°; C9-C10-C11-O12 14°", "energy_above_the_lowest_kj_per_mol": 1.2}
{"conformer": "3", "shape": "C1-C2-C5-C6 -64°; C2-C5-C6-O7 78°; C5-C6-C8-C9 -2°; C8-C9-C10-C11 133°; C9-C10-C11-O12 13°", "energy_above_the_lowest_kj_per_mol": 1.3}
{"conformer": "4", "shape": "C1-C2-C5-C6 179°; C2-C5-C6-O7 0°; C5-C6-C8-C9 176°; C8-C9-C10-C11 130°; C9-C10-C11-O12 10°", "energy_above_the_lowest_kj_per_mol": 3.8}
{"conformer": "5", "shape": "C1-C2-C5-C6 178°; C2-C5-C6-O7 85°; C5-C6-C8-C9 -176°; C8-C9-C10-C11 -118°; C9-C10-C11-O12 123°", "energy_above_the_lowest_kj_per_mol": 4.5}

**CC(C)(C)CC(=O)/C=C/CC(F)(F)F**

{"conformer": "1", "shape": "C1-C2-C5-C6 64°; C2-C5-C6-O7 -81°; C5-C6-C8-C9 5°; C8-C9-C10-C11 120°; C9-C10-C11-F12 -63°", "energy_above_the_lowest_kj_per_mol": 0.0}
{"conformer": "2", "shape": "C1-C2-C5-C6 -180°; C2-C5-C6-O7 -1°; C5-C6-C8-C9 2°; C8-C9-C10-C11 124°; C9-C10-C11-F12 179°", "energy_above_the_lowest_kj_per_mol": 0.9}
{"conformer": "3", "shape": "C1-C2-C5-C6 177°; C2-C5-C6-O7 86°; C5-C6-C8-C9 177°; C8-C9-C10-C11 119°; C9-C10-C11-F12 178°", "energy_above_the_lowest_kj_per_mol": 1.1}
{"conformer": "4", "shape": "C1-C2-C5-C6 -63°; C2-C5-C6-O7 79°; C5-C6-C8-C9 0°; C8-C9-C10-C11 127°; C9-C10-C11-F12 -61°", "energy_above_the_lowest_kj_per_mol": 1.1}
{"conformer": "5", "shape": "C1-C2-C5-C6 61°; C2-C5-C6-O7 3°; C5-C6-C8-C9 177°; C8-C9-C10-C11 121°; C9-C10-C11-F12 -62°", "energy_above_the_lowest_kj_per_mol": 1.1}